Computed conformers of CSc1cocc1Br (isolated molecules, atoms numbered as in the SMILES, hydrogens last, from a machine-learned potential, ±0.1 kcal/mol)

| conformer | shape | relative energy (kcal/mol) |
| --- | --- | --- |
| 1 | C1-S2-C3-C4 111° | 0.00 |
| 2 | C1-S2-C3-C4 -2° | 0.69 |

13
CSc1cocc1Br conformer 1, 0.00 kcal/mol
C 1.331 -0.903 -1.716
S -0.079 -1.641 -0.859
C -0.561 -0.299 0.145
C -1.701 0.430 0.022
O -1.805 1.352 1.011
C -0.697 1.224 1.791
C 0.089 0.232 1.313
Br 1.703 -0.345 2.038
H 1.741 -1.682 -2.355
H 2.088 -0.587 -1.004
H 1.009 -0.064 -2.327
H -2.504 0.394 -0.690
H -0.615 1.887 2.631

13
CSc1cocc1Br conformer 2, 0.69 kcal/mol
C -1.739 -1.262 -1.115
S -0.685 -1.620 0.297
C 0.228 -0.141 0.339
C 0.187 0.951 -0.471
O 1.089 1.891 -0.065
C 1.719 1.392 1.025
C 1.236 0.161 1.316
Br 1.766 -0.950 2.712
H -2.382 -2.128 -1.246
H -2.352 -0.384 -0.922
H -1.145 -1.117 -2.014
H -0.396 1.201 -1.337
H 2.473 2.005 1.481